## Conformers (calculated, gas phase, atoms numbered as in the SMILES, hydrogens last, machine-learned potential, ±0.4 kJ/mol)

### O=C[C@@H](/C=C\C(F)F)c1ccc(F)cc1

conformer	shape	relative energy (kJ/mol)
1	O1-C2-C3-C4 -5°; C2-C3-C4-C5 179°; C4-C5-C6-F7 171°; C2-C3-C9-C10 -69°	0.00
2	O1-C2-C3-C4 -2°; C2-C3-C4-C5 -56°; C4-C5-C6-F7 -152°; C2-C3-C9-C10 113°	1.92
3	O1-C2-C3-C4 -5°; C2-C3-C4-C5 -131°; C4-C5-C6-F7 -151°; C2-C3-C9-C10 132°	3.04
4	O1-C2-C3-C4 -13°; C2-C3-C4-C5 -144°; C4-C5-C6-F7 112°; C2-C3-C9-C10 -60°	3.17
5	O1-C2-C3-C4 -4°; C2-C3-C4-C5 -136°; C4-C5-C6-F7 -17°; C2-C3-C9-C10 133°	3.25

### O=C[C@@H](/C=C/C1CC1)CC(=O)O

conformer	shape	relative energy (kJ/mol)
1	O1-C2-C3-C4 -108°; C2-C3-C4-C5 -108°; C4-C5-C6-C7 -91°; C2-C3-C9-C10 67°; C3-C9-C10-O11 11°	0.00
2	O1-C2-C3-C4 -125°; C2-C3-C4-C5 -117°; C4-C5-C6-C7 19°; C2-C3-C9-C10 164°; C3-C9-C10-O11 -25°	2.10
3	O1-C2-C3-C4 -125°; C2-C3-C4-C5 31°; C4-C5-C6-C7 -87°; C2-C3-C9-C10 169°; C3-C9-C10-O11 -12°	3.85
4	O1-C2-C3-C4 -122°; C2-C3-C4-C5 118°; C4-C5-C6-C7 92°; C2-C3-C9-C10 66°; C3-C9-C10-O11 21°	3.90
5	O1-C2-C3-C4 -122°; C2-C3-C4-C5 -113°; C4-C5-C6-C7 143°; C2-C3-C9-C10 74°; C3-C9-C10-O11 104°; hydrogen bond O12-H···O1 1.87 Å	6.37

### O=C[C@@H](/C=C/C1CC1)CCO

conformer	shape	relative energy (kJ/mol)
1	O1-C2-C3-C4 -125°; C2-C3-C4-C5 -110°; C4-C5-C6-C7 -17°; C2-C3-C9-C10 -84°; C3-C9-C10-O11 49°; hydrogen bond O11-H···O1 2.10 Å	0.00
2	O1-C2-C3-C4 -120°; C2-C3-C4-C5 -114°; C4-C5-C6-C7 91°; C2-C3-C9-C10 170°; C3-C9-C10-O11 -60°	3.23
3	O1-C2-C3-C4 -121°; C2-C3-C4-C5 113°; C4-C5-C6-C7 93°; C2-C3-C9-C10 82°; C3-C9-C10-O11 -51°; hydrogen bond O11-H···O1 2.17 Å	5.85
4	O1-C2-C3-C4 -111°; C2-C3-C4-C5 -107°; C4-C5-C6-C7 -36°; C2-C3-C9-C10 71°; C3-C9-C10-O11 60°	6.48
5	O1-C2-C3-C4 93°; C2-C3-C4-C5 113°; C4-C5-C6-C7 34°; C2-C3-C9-C10 67°; C3-C9-C10-O11 -65°	9.69